Computed positions (Å), relaxed molecules. Atoms in no particular order

24
C9H12BrNS
H -0.217 -1.459 -2.402
C 2.471 -0.202 -0.609
S 3.804 0.890 -1.114
H -2.592 1.309 3.338
Br 3.154 -1.861 0.199
H -0.004 -1.896 1.165
C -2.065 0.782 1.451
C -2.024 1.210 0.122
H -3.055 2.400 2.174
H 4.314 1.080 0.108
H -2.598 2.078 -0.177
H 0.618 -2.293 -1.104
H -1.359 -0.701 2.833
C 0.341 -1.307 -1.477
C -1.331 -0.348 1.809
H 2.206 -1.057 -2.553
C 1.608 -0.518 -1.817
C -1.262 0.526 -0.814
H -1.249 0.877 -1.839
H 1.889 0.251 0.185
C -0.522 -0.604 -0.464
N -2.881 1.431 2.381
C -0.572 -1.026 0.863
H 1.323 0.441 -2.258

Bonds of each atom but hydrogen, with their lengths:
C2: S3 1.796, Br5 1.968, C17 1.518, H20 1.084
S3: C2 1.796, H10 1.338
Br5: C2 1.968
C7: C8 1.397, C15 1.394, N22 1.397
C8: C7 1.397, H11 1.083, C18 1.387
C14: H1 1.091, H12 1.090, C17 1.531, C21 1.505
C15: C7 1.394, H13 1.083, C23 1.389
C17: C2 1.518, C14 1.531, H16 1.091, H24 1.093
C18: C8 1.387, H19 1.084, C21 1.395
C21: C14 1.505, C18 1.395, C23 1.393
N22: H4 1.007, C7 1.397, H9 1.006
C23: H6 1.082, C15 1.389, C21 1.393

Aromatic bonds: C7:C8, C7:C15, C8:C18, C15:C23, C18:C21, C21:C23

C2 [C@H]: H20, S3, Br5 anticlockwise seen from C17

SMILES: Nc1ccc(CC[C@H](S)Br)cc1

Atoms in the order of the SMILES: N22, C7, C8, C18, C21, C14, C17, C2, S3, Br5, C23, C15

---

27
C11H14OS
H -2.511 1.460 0.153
C 2.917 1.104 0.111
C -0.303 -1.041 0.691
H -2.425 -3.831 -1.320
H 1.224 0.484 -1.063
H 4.582 2.033 -0.824
H -0.594 -3.084 0.112
C -2.094 0.461 0.158
H 0.764 1.007 1.927
C -0.834 0.246 0.718
C -2.286 -1.883 -0.423
C 1.747 1.402 -0.797
H 2.059 1.932 -1.696
H -3.785 -0.403 -0.830
C -2.809 -0.588 -0.401
C 4.042 2.103 0.122
O 2.918 0.117 0.816
C -1.024 -2.091 0.127
H -3.660 -2.693 -1.864
C -0.053 1.379 1.312
H 4.720 1.890 0.942
H -0.687 2.015 1.931
H 3.650 3.116 0.204
H 0.684 -1.215 1.100
S 0.617 2.522 0.066
C -3.078 -3.020 -1.003
H -3.775 -3.423 -0.268

Bonds of each atom but hydrogen, with their lengths:
C2: C12 1.511, C16 1.505, O17 1.213
C3: C10 1.393, C18 1.393, H24 1.082
C8: H1 1.083, C10 1.396, C15 1.387
C10: C3 1.393, C8 1.396, C20 1.499
C11: C15 1.397, C18 1.392, C26 1.502
C12: C2 1.511, H5 1.089, H13 1.089, S25 1.810
C15: C8 1.387, C11 1.397, H14 1.082
C16: C2 1.505, H6 1.092, H21 1.085, H23 1.089
O17: C2 1.213
C18: C3 1.393, H7 1.082, C11 1.392
C20: H9 1.088, C10 1.499, H22 1.091, S25 1.819
S25: C12 1.810, C20 1.819
C26: H4 1.088, C11 1.502, H19 1.089, H27 1.090

Double bond: C2=O17
Aromatic bonds: C3:C10, C3:C18, C8:C10, C8:C15, C11:C15, C11:C18

SMILES: CC(=O)CSCc1ccc(C)cc1

Atoms in the order of the SMILES: C16, C2, O17, C12, S25, C20, C10, C3, C18, C11, C26, C15, C8